Molecules relaxed and distorted, calculated positions (nm). Atoms in the order of the SMILES, hydrogens last

# C=C[C@@H](CN)S/C=C/c1ccco1

Relaxed:
| atom | x (nm) | y (nm) | z (nm) |
| --- | --- | --- | --- |
| C1 | 0.2368 | -0.0708 | -0.1184 |
| C2 | 0.2223 | -0.0666 | 0.0140 |
| C3 | 0.1257 | -0.1511 | 0.0901 |
| C4 | 0.1966 | -0.2396 | 0.1922 |
| N5 | 0.2787 | -0.3371 | 0.1215 |
| S6 | 0.0081 | -0.0471 | 0.1827 |
| C7 | -0.0712 | 0.0336 | 0.0502 |
| C8 | -0.1677 | 0.1254 | 0.0671 |
| C9 | -0.2352 | 0.1911 | -0.0420 |
| C10 | -0.3326 | 0.2865 | -0.0446 |
| C11 | -0.3601 | 0.3128 | -0.1824 |
| C12 | -0.2776 | 0.2318 | -0.2531 |
| O13 | -0.2006 | 0.1569 | -0.1695 |
| H14 | 0.1772 | -0.1379 | -0.1790 |
| H15 | 0.3080 | -0.0074 | -0.1692 |
| H16 | 0.2822 | 0.0018 | 0.0735 |
| H17 | 0.0692 | -0.2150 | 0.0222 |
| H18 | 0.1218 | -0.2933 | 0.2505 |
| H19 | 0.2526 | -0.1754 | 0.2613 |
| H20 | 0.3510 | -0.2901 | 0.0686 |
| H21 | 0.3247 | -0.3986 | 0.1871 |
| H22 | -0.0383 | 0.0059 | -0.0491 |
| H23 | -0.1998 | 0.1545 | 0.1662 |
| H24 | -0.3786 | 0.3318 | 0.0415 |
| H25 | -0.4313 | 0.3822 | -0.2231 |
| H26 | -0.2619 | 0.2158 | -0.3580 |

27.7 kJ/mol higher:
| atom | x (nm) | y (nm) | z (nm) |
| --- | --- | --- | --- |
| C1 | 0.2368 | -0.0708 | -0.1184 |
| C2 | 0.2223 | -0.0666 | 0.0140 |
| C3 | 0.1313 | -0.1448 | 0.0969 |
| C4 | 0.1966 | -0.2396 | 0.1922 |
| N5 | 0.2787 | -0.3371 | 0.1215 |
| S6 | 0.0081 | -0.0471 | 0.1827 |
| C7 | -0.0712 | 0.0336 | 0.0502 |
| C8 | -0.1677 | 0.1254 | 0.0671 |
| C9 | -0.2352 | 0.1911 | -0.0420 |
| C10 | -0.3326 | 0.2865 | -0.0446 |
| C11 | -0.3601 | 0.3128 | -0.1824 |
| C12 | -0.2776 | 0.2318 | -0.2531 |
| O13 | -0.2006 | 0.1569 | -0.1695 |
| H14 | 0.1772 | -0.1379 | -0.1790 |
| H15 | 0.3080 | -0.0074 | -0.1692 |
| H16 | 0.2822 | 0.0018 | 0.0735 |
| H17 | 0.0692 | -0.2150 | 0.0222 |
| H18 | 0.1218 | -0.2933 | 0.2505 |
| H19 | 0.2526 | -0.1754 | 0.2613 |
| H20 | 0.3510 | -0.2901 | 0.0686 |
| H21 | 0.3247 | -0.3986 | 0.1871 |
| H22 | -0.0383 | 0.0059 | -0.0491 |
| H23 | -0.1998 | 0.1545 | 0.1662 |
| H24 | -0.3786 | 0.3318 | 0.0415 |
| H25 | -0.4313 | 0.3822 | -0.2231 |
| H26 | -0.2619 | 0.2158 | -0.3580 |

# C[S@@](=O)/C=N\C(=O)Cc1ccccc1

1125.9 kJ/mol higher:
| atom | x (nm) | y (nm) | z (nm) |
| --- | --- | --- | --- |
| C1 | -0.3040 | -0.2635 | 0.0309 |
| S2 | -0.2383 | -0.1030 | 0.0102 |
| O3 | -0.1715 | -0.0533 | 0.1388 |
| C4 | -0.1202 | -0.1351 | -0.1009 |
| N5 | 0.0126 | -0.1517 | -0.0565 |
| C6 | 0.0477 | -0.1690 | 0.0404 |
| O7 | 0.0481 | -0.2711 | 0.1027 |
| C8 | 0.1228 | -0.0595 | 0.1016 |
| C9 | 0.1327 | 0.0865 | 0.0443 |
| C10 | 0.2041 | 0.1083 | -0.0708 |
| C11 | 0.2096 | 0.2403 | -0.1238 |
| C12 | 0.1108 | 0.3176 | -0.1169 |
| C13 | 0.0294 | 0.2776 | 0.0210 |
| C14 | 0.0277 | 0.1701 | 0.0848 |
| H15 | -0.3247 | -0.2897 | -0.0906 |
| H16 | -0.2074 | -0.3374 | 0.0494 |
| H17 | -0.3863 | -0.2711 | 0.0752 |
| H18 | -0.1472 | -0.1218 | -0.2049 |
| H19 | 0.0941 | -0.0536 | 0.2291 |
| H20 | 0.2433 | -0.0924 | 0.1242 |
| H21 | 0.2856 | 0.0128 | -0.0918 |
| H22 | 0.2590 | 0.2402 | -0.2242 |
| H23 | 0.0907 | 0.4195 | -0.1646 |
| H24 | -0.0473 | 0.3521 | 0.0311 |
| H25 | -0.0381 | 0.1503 | 0.1687 |

Relaxed:
| atom | x (nm) | y (nm) | z (nm) |
| --- | --- | --- | --- |
| C1 | -0.2967 | -0.2628 | 0.0165 |
| S2 | -0.2365 | -0.0928 | 0.0139 |
| O3 | -0.1659 | -0.0694 | 0.1419 |
| C4 | -0.1065 | -0.1279 | -0.1087 |
| N5 | 0.0125 | -0.1518 | -0.0771 |
| C6 | 0.0599 | -0.1719 | 0.0548 |
| O7 | 0.0531 | -0.2813 | 0.1049 |
| C8 | 0.1380 | -0.0567 | 0.1151 |
| C9 | 0.1278 | 0.0743 | 0.0420 |
| C10 | 0.2106 | 0.1009 | -0.0671 |
| C11 | 0.1993 | 0.2203 | -0.1373 |
| C12 | 0.1049 | 0.3149 | -0.0989 |
| C13 | 0.0225 | 0.2896 | 0.0101 |
| C14 | 0.0338 | 0.1698 | 0.0801 |
| H15 | -0.3300 | -0.2907 | -0.0833 |
| H16 | -0.2151 | -0.3263 | 0.0506 |
| H17 | -0.3802 | -0.2653 | 0.0859 |
| H18 | -0.1370 | -0.1212 | -0.2129 |
| H19 | 0.1022 | -0.0481 | 0.2175 |
| H20 | 0.2418 | -0.0902 | 0.1196 |
| H21 | 0.2839 | 0.0273 | -0.0975 |
| H22 | 0.2641 | 0.2395 | -0.2217 |
| H23 | 0.0959 | 0.4079 | -0.1533 |
| H24 | -0.0507 | 0.3630 | 0.0410 |
| H25 | -0.0314 | 0.1493 | 0.1639 |

# C=CC[C@@H]1C=COC1

Relaxed:
| atom | x (nm) | y (nm) | z (nm) |
| --- | --- | --- | --- |
| C1 | 0.1582 | 0.2240 | -0.0610 |
| C2 | 0.1704 | 0.0984 | -0.0181 |
| C3 | 0.0740 | 0.0304 | 0.0737 |
| C4 | 0.0036 | -0.0885 | 0.0067 |
| C5 | -0.0870 | -0.0448 | -0.1059 |
| C6 | -0.2131 | -0.0549 | -0.0643 |
| O7 | -0.2288 | -0.1075 | 0.0607 |
| C8 | -0.0986 | -0.1568 | 0.0987 |
| H9 | 0.2300 | 0.2677 | -0.1286 |
| H10 | 0.0756 | 0.2861 | -0.0288 |
| H11 | 0.2541 | 0.0387 | -0.0529 |
| H12 | -0.0015 | 0.1016 | 0.1078 |
| H13 | 0.1270 | -0.0063 | 0.1620 |
| H14 | 0.0789 | -0.1603 | -0.0262 |
| H15 | -0.0549 | -0.0025 | -0.1994 |
| H16 | -0.3048 | -0.0261 | -0.1131 |
| H17 | -0.0989 | -0.2650 | 0.0842 |
| H18 | -0.0839 | -0.1342 | 0.2041 |

687.6 kJ/mol higher:
| atom | x (nm) | y (nm) | z (nm) |
| --- | --- | --- | --- |
| C1 | 0.1742 | 0.2362 | -0.0605 |
| C2 | 0.1643 | 0.0939 | -0.0211 |
| C3 | 0.0707 | 0.0161 | 0.0775 |
| C4 | 0.0035 | -0.1033 | 0.0031 |
| C5 | -0.0843 | -0.0385 | -0.0917 |
| C6 | -0.2051 | -0.0502 | -0.0438 |
| O7 | -0.2240 | -0.0992 | 0.0534 |
| C8 | -0.1073 | -0.1527 | 0.1095 |
| H9 | 0.2444 | 0.2331 | -0.1408 |
| H10 | 0.0650 | 0.2892 | -0.0237 |
| H11 | 0.2441 | 0.0434 | -0.0511 |
| H12 | 0.0139 | 0.0911 | 0.1045 |
| H13 | 0.1197 | 0.0070 | 0.1792 |
| H14 | 0.0572 | -0.1699 | -0.0281 |
| H15 | -0.0611 | 0.0071 | -0.1935 |
| H16 | -0.3044 | -0.0360 | -0.1115 |
| H17 | -0.0955 | -0.2764 | 0.0832 |
| H18 | -0.0923 | -0.1530 | 0.2117 |

# N#C[C@@H](C=O)C[N+](=O)[O-]

Relaxed:
| atom | x (nm) | y (nm) | z (nm) |
| --- | --- | --- | --- |
| N1 | 0.0010 | -0.2395 | 0.2035 |
| C2 | 0.0078 | -0.1652 | 0.1153 |
| C3 | 0.0127 | -0.0704 | 0.0040 |
| C4 | -0.1168 | -0.0807 | -0.0768 |
| O5 | -0.1873 | 0.0146 | -0.0962 |
| C6 | 0.0349 | 0.0707 | 0.0552 |
| N7 | 0.0667 | 0.1643 | -0.0575 |
| O8 | 0.1063 | 0.1163 | -0.1625 |
| O9 | 0.0539 | 0.2827 | -0.0336 |
| H10 | 0.0947 | -0.0994 | -0.0620 |
| H11 | -0.1408 | -0.1807 | -0.1158 |
| H12 | 0.1200 | 0.0760 | 0.1226 |
| H13 | -0.0532 | 0.1113 | 0.1038 |

92.4 kJ/mol higher:
| atom | x (nm) | y (nm) | z (nm) |
| --- | --- | --- | --- |
| N1 | 0.0016 | -0.2427 | 0.2011 |
| C2 | 0.0068 | -0.1633 | 0.1068 |
| C3 | 0.0121 | -0.0734 | 0.0045 |
| C4 | -0.1170 | -0.0786 | -0.0734 |
| O5 | -0.1814 | 0.0171 | -0.0933 |
| C6 | 0.0325 | 0.0731 | 0.0563 |
| N7 | 0.0617 | 0.1643 | -0.0532 |
| O8 | 0.1029 | 0.1128 | -0.1627 |
| O9 | 0.0530 | 0.2786 | -0.0383 |
| H10 | 0.0874 | -0.0984 | -0.0700 |
| H11 | -0.1377 | -0.1833 | -0.1164 |
| H12 | 0.1182 | 0.0661 | 0.1222 |
| H13 | -0.0504 | 0.1083 | 0.1063 |